Conformers (calculated, isolated molecules, atoms numbered as in the SMILES, hydrogens last, ±0.1 kcal/mol):

**CC(=O)CC(O)(O)c1ccco1**

{"conformer": "1", "shape": "C1-C2-C4-C5 121°; C2-C4-C5-O6 -58°; C4-C5-O6-H18 175°; C4-C5-O7-H19 -39°; C4-C5-C8-C9 -121°; hydrogen bond O7-H···O3 1.93 Å", "delta_e_kcal_per_mol": 0.00}
{"conformer": "2", "shape": "C1-C2-C4-C5 154°; C2-C4-C5-O6 59°; C4-C5-O6-H18 -50°; C4-C5-O7-H19 -179°; C4-C5-C8-C9 136°; hydrogen bond O6-H···O3 1.93 Å", "delta_e_kcal_per_mol": 1.54}
{"conformer": "3", "shape": "C1-C2-C4-C5 -128°; C2-C4-C5-O6 -175°; C4-C5-O6-H18 163°; C4-C5-O7-H19 34°; C4-C5-C8-C9 109°; hydrogen bond O7-H···O3 1.90 Å", "delta_e_kcal_per_mol": 2.96}

**CC(=O)CCC(C)(O)O**

{"conformer": "1", "shape": "C1-C2-C4-C5 -168°; C2-C4-C5-C6 -70°; C4-C5-C6-C7 -157°; C5-C6-O8-H20 171°; C5-C6-O9-H21 -40°; hydrogen bond O9-H···O3 1.81 Å", "delta_e_kcal_per_mol": 0.00}
{"conformer": "2", "shape": "C1-C2-C4-C5 179°; C2-C4-C5-C6 -65°; C4-C5-C6-C7 -152°; C5-C6-O8-H20 171°; C5-C6-O9-H21 -41°; hydrogen bond O9-H···O3 1.84 Å", "delta_e_kcal_per_mol": 0.05}
{"conformer": "3", "shape": "C1-C2-C4-C5 -178°; C2-C4-C5-C6 -83°; C4-C5-C6-C7 -73°; C5-C6-O8-H20 -175°; C5-C6-O9-H21 41°; hydrogen bond O9-H···O3 2.06 Å", "delta_e_kcal_per_mol": 1.22}
{"conformer": "4", "shape": "C1-C2-C4-C5 81°; C2-C4-C5-C6 49°; C4-C5-C6-C7 161°; C5-C6-O8-H20 -62°; C5-C6-O9-H21 169°; hydrogen bond O8-H···O3 2.04 Å", "delta_e_kcal_per_mol": 1.41}